# Tautomeric equilibria, computed (gas phase, 298.15 K, ±0.5 kcal/mol)

tautomer A: tautomer B; ΔH (A to B) (kcal/mol); ΔG (A to B) (kcal/mol)
NC1CCCC1=[N+]([O-])O: NC1CCCC1[N+](=O)[O-]; -9.5; -9.7
NCC1CCCC1=C(O)OO: NCC1CCCC1C(=O)OO; -20.4; -20.8
NCC1CCCC1=CO: NCC1CCCC1C=O; -2.7; -3.8
O=C(O)C1CCCC1=C(O)O: O=C(O)C1CCCC1C(=O)O; -19.7; -20.5
OC(O)=C1CCCC1=C(O)O: O=C(O)C1CCCC1C(=O)O; -44.0; -43.9